Calculated reaction enthalpies from bond strengths (isolated molecules, 298.15 K, bond dissociation enthalpies in kJ/mol, machine-learned potential, ±2 kJ/mol)

[N-]=[N+]=NC(=O)C=CCBr + Br → BrC=CCBr + [N-]=[N+]=NC=O; broken C-C in [N-]=[N+]=NC(=O)C=CCBr 428.4, Br-H in Br 364.7; formed C-Br in BrC=CCBr 337.6, C-H in [N-]=[N+]=NC=O 397.3; ΔH 793.1 - 734.9 = 58.2 kJ/mol